**Conformers of NCS[C@]12CCOC[C@]1(CCO)[C@@](N)(C(F)F)CC[C@@H](O)C2, calculated (gas phase, atoms numbered as in the SMILES, hydrogens last, from a machine-learned potential, ±0.1 kcal/mol)**

| conformer | shape | ΔE (kcal/mol) |
| --- | --- | --- |
| 1 | H23-N1-C2-S3 58°; N1-C2-S3-C4 90°; C2-S3-C4-C5 -59°; C8-C9-C10-C11 -28°; C9-C10-C11-O12 92°; S3 on C4 axial; C22 on C4 equatorial; C10 on C9 axial; C13 on C9 equatorial; hydrogen bond O12-H···O7 1.84 Å | 0.00 |
| 2 | H23-N1-C2-S3 176°; N1-C2-S3-C4 87°; C2-S3-C4-C5 -54°; C8-C9-C10-C11 69°; C9-C10-C11-O12 -71°; S3 on C4 axial; C22 on C4 equatorial; C10 on C9 axial; C13 on C9 equatorial; hydrogen bond O12-H···O7 1.76 Å | 3.29 |
| 3 | H23-N1-C2-S3 171°; N1-C2-S3-C4 87°; C2-S3-C4-C5 -54°; C8-C9-C10-C11 -31°; C9-C10-C11-O12 -180°; S3 on C4 axial; C22 on C4 equatorial; C10 on C9 axial; C13 on C9 equatorial | 4.46 |
| 4 | H23-N1-C2-S3 -51°; N1-C2-S3-C4 -86°; C2-S3-C4-C5 -70°; C8-C9-C10-C11 26°; C9-C10-C11-O12 -66°; S3 on C4 axial; C22 on C4 equatorial; C10 on C9 axial; C13 on C9 equatorial; hydrogen bond O12-H···O7 1.98 Å | 5.16 |
| 5 | H23-N1-C2-S3 85°; N1-C2-S3-C4 -66°; C2-S3-C4-C5 -41°; C8-C9-C10-C11 -26°; C9-C10-C11-O12 -176°; S3 on C4 axial; C22 on C4 equatorial; C10 on C9 axial; C13 on C9 equatorial | 6.60 |